# Conformers (computed, gas phase, atoms numbered as in the SMILES, hydrogens last, ±0.004 eV)

## NNc1nc2cnsc2nc1NC1CCCCC1

{"conformer": "1", "shape": "H19-N1-N2-C3 -21°; N1-N2-C3-N4 -7°; N10-C11-N12-C13 -9°; C11-N12-C13-C14 -74°; N12 on C13 equatorial", "energy_above_the_lowest_ev": 0.000}
{"conformer": "2", "shape": "H19-N1-N2-C3 -82°; N1-N2-C3-N4 134°; N10-C11-N12-C13 -5°; C11-N12-C13-C14 80°; N12 on C13 equatorial", "energy_above_the_lowest_ev": 0.077}
{"conformer": "3", "shape": "H19-N1-N2-C3 161°; N1-N2-C3-N4 134°; N10-C11-N12-C13 -5°; C11-N12-C13-C14 -158°; N12 on C13 axial", "energy_above_the_lowest_ev": 0.104}
{"conformer": "4", "shape": "H19-N1-N2-C3 23°; N1-N2-C3-N4 14°; N10-C11-N12-C13 115°; C11-N12-C13-C14 169°; N12 on C13 equatorial", "energy_above_the_lowest_ev": 0.155}

## C=C[C@H](Br)O/C=C/C=O

{"conformer": "1", "shape": "C1-C2-C3-Br4 122°; C2-C3-O5-C6 -164°; C3-O5-C6-C7 -4°; C6-C7-C8-O9 -179°", "energy_above_the_lowest_ev": 0.000}
{"conformer": "2", "shape": "C1-C2-C3-Br4 121°; C2-C3-O5-C6 -169°; C3-O5-C6-C7 -179°; C6-C7-C8-O9 180°", "energy_above_the_lowest_ev": 0.028}
{"conformer": "3", "shape": "C1-C2-C3-Br4 -110°; C2-C3-O5-C6 -171°; C3-O5-C6-C7 179°; C6-C7-C8-O9 179°", "energy_above_the_lowest_ev": 0.031}
{"conformer": "4", "shape": "C1-C2-C3-Br4 -9°; C2-C3-O5-C6 -160°; C3-O5-C6-C7 -3°; C6-C7-C8-O9 -180°", "energy_above_the_lowest_ev": 0.060}
{"conformer": "5", "shape": "C1-C2-C3-Br4 -111°; C2-C3-O5-C6 -164°; C3-O5-C6-C7 -4°; C6-C7-C8-O9 -1°", "energy_above_the_lowest_ev": 0.065}

## C=C[C@H](Br)O/C=C\C=O

{"conformer": "1", "shape": "C1-C2-C3-Br4 121°; C2-C3-O5-C6 -168°; C3-O5-C6-C7 -174°; C6-C7-C8-O9 -178°", "energy_above_the_lowest_ev": 0.000}
{"conformer": "2", "shape": "C1-C2-C3-Br4 -111°; C2-C3-O5-C6 -171°; C3-O5-C6-C7 173°; C6-C7-C8-O9 179°", "energy_above_the_lowest_ev": 0.006}
{"conformer": "3", "shape": "C1-C2-C3-Br4 134°; C2-C3-O5-C6 64°; C3-O5-C6-C7 -174°; C6-C7-C8-O9 179°", "energy_above_the_lowest_ev": 0.032}
{"conformer": "4", "shape": "C1-C2-C3-Br4 -8°; C2-C3-O5-C6 58°; C3-O5-C6-C7 180°; C6-C7-C8-O9 179°", "energy_above_the_lowest_ev": 0.056}
{"conformer": "5", "shape": "C1-C2-C3-Br4 -13°; C2-C3-O5-C6 -164°; C3-O5-C6-C7 -172°; C6-C7-C8-O9 -178°", "energy_above_the_lowest_ev": 0.058}

## CP(C)C(F)(F)OC(=O)c1nc(C#N)c(F)o1

{"conformer": "1", "shape": "C1-P2-C4-F5 70°; P2-C4-O7-C8 180°; C4-O7-C8-O9 -1°; O7-C8-C10-N11 0°", "energy_above_the_lowest_ev": 0.000}
{"conformer": "2", "shape": "C1-P2-C4-F5 -50°; P2-C4-O7-C8 -178°; C4-O7-C8-O9 1°; O7-C8-C10-N11 3°", "energy_above_the_lowest_ev": 0.013}
{"conformer": "3", "shape": "C1-P2-C4-F5 -132°; P2-C4-O7-C8 -55°; C4-O7-C8-O9 -2°; O7-C8-C10-N11 -3°", "energy_above_the_lowest_ev": 0.022}
{"conformer": "4", "shape": "C1-P2-C4-F5 -56°; P2-C4-O7-C8 -67°; C4-O7-C8-O9 -2°; O7-C8-C10-N11 -1°", "energy_above_the_lowest_ev": 0.043}
{"conformer": "5", "shape": "C1-P2-C4-F5 -56°; P2-C4-O7-C8 -67°; C4-O7-C8-O9 1°; O7-C8-C10-N11 179°", "energy_above_the_lowest_ev": 0.085}

## C=C(C)[C@H]1COC(=O)[C@@H]1[N+](=O)[O-]

{"conformer": "1", "shape": "C1-C2-C4-C5 -124°; C7-C9-N10-O11 -67°", "energy_above_the_lowest_ev": 0.000}
{"conformer": "2", "shape": "C1-C2-C4-C5 124°; C7-C9-N10-O11 -59°", "energy_above_the_lowest_ev": 0.014}
{"conformer": "3", "shape": "C1-C2-C4-C5 -94°; C7-C9-N10-O11 -61°", "energy_above_the_lowest_ev": 0.047}

## Nc1ccc(C2=C[C@H]2c2ccc(N)cc2)cc1

{"conformer": "1", "shape": "H18-N1-C2-C3 -157°; C4-C5-C6-C7 -172°; C7-C8-C9-C10 -147°; C11-C12-N13-H26 156°", "energy_above_the_lowest_ev": 0.000}
{"conformer": "2", "shape": "H18-N1-C2-C3 -157°; C4-C5-C6-C7 -173°; C7-C8-C9-C10 33°; C11-C12-N13-H26 28°", "energy_above_the_lowest_ev": 0.001}